## Reaction enthalpies from bond strengths, computed (isolated molecules, 298.15 K, bond dissociation enthalpies in kJ/mol, machine-learned potential, ±2 kJ/mol)

CC(=O)Oc1ccnc(Br)c1 + chlorine, ClCl -> CC(=O)Oc1cc(Br)ncc1Cl + hydrogen chloride, Cl; broken C-H in CC(=O)Oc1ccnc(Br)c1 479.1, Cl-Cl in chlorine, ClCl 242.0; formed C-Cl in CC(=O)Oc1cc(Br)ncc1Cl 402.0, H-Cl in hydrogen chloride, Cl 431.1; ΔH 721.1 - 833.1 = -112.0 kJ/mol